Computed conformers (gas phase, atoms numbered as in the SMILES, hydrogens last, machine-learned potential, ±0.1 kcal/mol)

CCO[C@H]1CC[C@@H](C(F)(F)F)[C@@H]1F

conformer	shape	energy above the lowest (kcal/mol)
1	C1-C2-O3-C4 179°; C2-O3-C4-C5 166°; C6-C7-C8-F9 63°	0.00
2	C1-C2-O3-C4 -176°; C2-O3-C4-C5 172°; C6-C7-C8-F9 -65°	0.73
3	C1-C2-O3-C4 -179°; C2-O3-C4-C5 80°; C6-C7-C8-F9 -58°	0.74

CCO[C@@H]1CC[C@H](C(F)F)CC1

conformer	shape	energy above the lowest (kcal/mol)
1	C1-C2-O3-C4 177°; C2-O3-C4-C5 -164°; C6-C7-C8-F9 -66°; O3 on C4 axial; C8 on C7 equatorial	0.00
2	C1-C2-O3-C4 85°; C2-O3-C4-C5 -153°; C6-C7-C8-F9 178°; O3 on C4 axial; C8 on C7 equatorial	0.66
3	C1-C2-O3-C4 178°; C2-O3-C4-C5 -82°; C6-C7-C8-F9 173°	4.97
4	C1-C2-O3-C4 -175°; C2-O3-C4-C5 -66°; C6-C7-C8-F9 64°	5.10
5	C1-C2-O3-C4 177°; C2-O3-C4-C5 -170°; C6-C7-C8-F9 57°	5.57